# Conformers, calculated (isolated molecules, atoms numbered as in the SMILES, hydrogens last, ±0.4 kJ/mol)

## CC(C)[C@H]1OC[C@H](OC(F)(F)F)[C@H](Cl)[C@H]1OC(=O)c1nnsn1

conformer,shape,relative energy (kJ/mol)
1,C1-C2-C4-O5 63°; C6-C7-O8-C9 140°; C7-O8-C9-F10 177°; C13-C15-O16-C17 -87°; C15-O16-C17-O18 1°; C2 on C4 equatorial; O8 on C7 equatorial; Cl14 on C13 axial; O16 on C15 axial,0.00
2,C1-C2-C4-O5 62°; C6-C7-O8-C9 110°; C7-O8-C9-F10 -58°; C13-C15-O16-C17 -86°; C15-O16-C17-O18 1°; C2 on C4 equatorial; O8 on C7 equatorial; Cl14 on C13 axial; O16 on C15 axial,0.34
3,C1-C2-C4-O5 62°; C6-C7-O8-C9 112°; C7-O8-C9-F10 -59°; C13-C15-O16-C17 -91°; C15-O16-C17-O18 -3°; C2 on C4 equatorial; O8 on C7 equatorial; Cl14 on C13 axial; O16 on C15 axial,0.74
4,C1-C2-C4-O5 -175°; C6-C7-O8-C9 137°; C7-O8-C9-F10 -63°; C13-C15-O16-C17 -85°; C15-O16-C17-O18 2°; C2 on C4 equatorial; O8 on C7 equatorial; Cl14 on C13 axial; O16 on C15 axial,7.86
5,C1-C2-C4-O5 -43°; C6-C7-O8-C9 135°; C7-O8-C9-F10 -63°; C13-C15-O16-C17 -85°; C15-O16-C17-O18 1°; C2 on C4 equatorial; O8 on C7 equatorial; Cl14 on C13 axial; O16 on C15 axial,8.63

## CC(C)[C@H]1OC[C@H](OC(F)(F)F)[C@H](Cl)[C@@H]1OC(=O)c1nnsn1

conformer,shape,relative energy (kJ/mol)
1,C1-C2-C4-O5 62°; C6-C7-O8-C9 138°; C7-O8-C9-F10 177°; C13-C15-O16-C17 77°; C15-O16-C17-O18 -2°; C2 on C4 equatorial; O8 on C7 equatorial; Cl14 on C13 axial; O16 on C15 equatorial,0.00
2,C1-C2-C4-O5 63°; C6-C7-O8-C9 110°; C7-O8-C9-F10 62°; C13-C15-O16-C17 76°; C15-O16-C17-O18 -1°; C2 on C4 equatorial; O8 on C7 equatorial; Cl14 on C13 axial; O16 on C15 equatorial,0.96
3,C1-C2-C4-O5 -175°; C6-C7-O8-C9 107°; C7-O8-C9-F10 -176°; C13-C15-O16-C17 76°; C15-O16-C17-O18 0°; C2 on C4 equatorial; O8 on C7 equatorial; Cl14 on C13 axial; O16 on C15 equatorial,9.36
4,C1-C2-C4-O5 -63°; C6-C7-O8-C9 99°; C7-O8-C9-F10 -176°; C13-C15-O16-C17 162°; C15-O16-C17-O18 0°,22.10

## CC(C)[C@H]1OC[C@H](OC(F)(F)F)[C@@H](Cl)[C@H]1OC(=O)c1nnsn1

conformer,shape,relative energy (kJ/mol)
1,C1-C2-C4-O5 -179°; C6-C7-O8-C9 104°; C7-O8-C9-F10 -177°; C13-C15-O16-C17 -114°; C15-O16-C17-O18 -8°; C2 on C4 equatorial; O8 on C7 equatorial; Cl14 on C13 equatorial; O16 on C15 axial,0.00
2,C1-C2-C4-O5 58°; C6-C7-O8-C9 105°; C7-O8-C9-F10 63°; C13-C15-O16-C17 -114°; C15-O16-C17-O18 -7°; C2 on C4 equatorial; O8 on C7 equatorial; Cl14 on C13 equatorial; O16 on C15 axial,0.11
3,C1-C2-C4-O5 -57°; C6-C7-O8-C9 104°; C7-O8-C9-F10 -57°; C13-C15-O16-C17 -117°; C15-O16-C17-O18 -7°; C2 on C4 equatorial; O8 on C7 equatorial; Cl14 on C13 equatorial; O16 on C15 axial,6.60
4,C1-C2-C4-O5 176°; C6-C7-O8-C9 105°; C7-O8-C9-F10 -57°; C13-C15-O16-C17 -120°; C15-O16-C17-O18 -7°; C2 on C4 equatorial; O8 on C7 equatorial; Cl14 on C13 equatorial; O16 on C15 axial,6.83